Proton affinities of COc1cc2cccc(CO)c2[nH]1 (calculated, gas phase, 298.15 K, from a machine-learned potential, ±0.6 kcal/mol)

ion formed: atom | proton affinity (kcal/mol)
C[OH+]c1cc2cccc(CO)c2[nH]1: O | 182.8